Bond lengths and angles, calculated (isolated molecules, atoms numbered as in the SMILES, hydrogens last)

CC(C)[C@@H]1CC[C@@]2(CO)CN(/C=N/O)[C@H]3CC[C@]312:

bond,length (Å)
C1-C2,1.526
C2-C3,1.526
C2-C4,1.538
C4-C5,1.546
C5-C6,1.526
C6-C7,1.521
C7-C8,1.517
C8-O9,1.418
C7-C10,1.581
C10-N11,1.489
N11-C12,1.375
C12=N13,1.279
N13-O14,1.418
N11-C15,1.452
C15-C16,1.542
C16-C17,1.573
C17-C18,1.564
C18-C4,1.571
C18-C7,1.545
C18-C15,1.506

angle,value (degrees)
C1-C2-C3,110.4
C1-C2-C4,110.9
C3-C2-C4,113.4
C2-C4-C5,112.3
C2-C4-C18,115.2
C5-C4-C18,105.5
C4-C5-C6,105.8
C5-C6-C7,102.6
C6-C7-C8,114.8
C6-C7-C10,109.8
C6-C7-C18,105.9
C8-C7-C10,109.8
C8-C7-C18,115.0
C10-C7-C18,100.5

CC(C)[C@@H]1CC[C@@]2(Cl)C[C@@H](NO)C[C@]2(CN)C1:

bond,length (Å)
C1-C2,1.526
C2-C3,1.526
C2-C4,1.539
C4-C5,1.536
C5-C6,1.534
C6-C7,1.514
C7-Cl8,1.841
C7-C9,1.520
C9-C10,1.544
C10-N11,1.463
N11-O12,1.443
C10-C13,1.551
C13-C14,1.532
C14-C15,1.551
C15-N16,1.463
C14-C17,1.524
C17-C4,1.537
C14-C7,1.540

angle,value (degrees)
C1-C2-C3,109.9
C1-C2-C4,111.7
C3-C2-C4,114.0
C2-C4-C5,113.1
C2-C4-C17,111.4
C5-C4-C17,111.7
C4-C5-C6,113.8
C5-C6-C7,110.8
C6-C7-Cl8,106.1
C6-C7-C9,120.5
C6-C7-C14,112.8
Cl8-C7-C9,104.6
Cl8-C7-C14,108.8
C9-C7-C14,103.4